**Computed bonds broken and formed (isolated molecules, 298.15 K, bond dissociation enthalpies in kJ/mol, machine-learned potential, ±2 kJ/mol)**

NCC1COC(=O)C1N + water (O) -> NC1C(=O)OCC1O + methylamine (CN); broken C-C in NCC1COC(=O)C1N 350, O-H in water (O) 496; formed C-O in NC1C(=O)OCC1O 413, C-H in methylamine (CN) 388; ΔH 846 - 801 = 45 kJ/mol